Computed bond lengths and angles of CC(=O)NC1CCN(/C=C/[C@H]2CC[C@@H]3CSCC[C@H]3O2)CC1 (gas phase, atoms numbered as in the SMILES, hydrogens last):

| bond | length (Å) |
| --- | --- |
| C1-C2 | 1.509 |
| C2=O3 | 1.219 |
| C2-N4 | 1.359 |
| N4-C5 | 1.450 |
| C5-C6 | 1.519 |
| C6-C7 | 1.521 |
| C7-N8 | 1.449 |
| N8-C9 | 1.392 |
| C9=C10 | 1.339 |
| C10-C11 | 1.496 |
| C11-C12 | 1.529 |
| C12-C13 | 1.525 |
| C13-C14 | 1.523 |
| C14-C15 | 1.518 |
| C15-S16 | 1.824 |
| S16-C17 | 1.816 |
| C17-C18 | 1.519 |
| C18-C19 | 1.530 |
| C19-O20 | 1.421 |
| N8-C21 | 1.459 |
| C21-C22 | 1.517 |
| C22-C5 | 1.523 |
| O20-C11 | 1.421 |
| C19-C14 | 1.526 |

| angle | value (degrees) |
| --- | --- |
| C1-C2-O3 | 122.0 |
| C1-C2-N4 | 115.8 |
| O3-C2-N4 | 122.2 |
| C2-N4-C5 | 121.7 |
| N4-C5-C6 | 110.0 |
| N4-C5-C22 | 112.3 |
| C6-C5-C22 | 109.7 |
| C5-C6-C7 | 111.1 |
| C6-C7-N8 | 111.1 |
| C7-N8-C9 | 116.4 |
| C7-N8-C21 | 113.3 |
| C9-N8-C21 | 113.7 |
| N8-C9-C10 | 127.4 |
| C9-C10-C11 | 123.0 |